**Isomers (computed, isolated molecules, 298.15 K)**

C9H17NO (±0.02 eV):

isomer	enthalpy above the lowest of these (eV)
CC(=O)NCCCCC1CC1	0.201
C=CCCCCCNC(C)=O	0.000
NC(=O)CCCCCC1CC1	0.097

C8H12F3NO2 (±0.01 eV):

isomer	enthalpy above the lowest of these (eV)
FC(F)(F)O[C@@H]1CC[C@@H]2CNC[C@H]2O1	0.145
FC(F)(F)O[C@@H]1CC[C@H]2CNC[C@H]2O1	0.000
FC(F)(F)O[C@@H]1CC[C@@H]2CNC[C@@H]2O1	0.123
FC(F)(F)O[C@@H]1CC[C@H]2CNC[C@@H]2O1	0.239

C15H24N4O2 (±0.013 eV):

isomer	enthalpy above the lowest of these (eV)
CC(=O)N[C@@H]1CC[C@@H](Cc2ccccn2)[C@@H](NN)[C@H](O)C1	0.278
CC(=O)N[C@@H]1CC[C@@H](Cc2ccccn2)[C@@H](NN)[C@@H](O)C1	0.123
CC(=O)N[C@@H]1CC[C@@H](Cc2ccccn2)[C@H](NN)[C@H](O)C1	0.000
CC(=O)N[C@@H]1CC[C@H](Cc2ccccn2)[C@@H](NN)[C@@H](O)C1	0.059

C8H12F3NO4S (±0.012 eV):

isomer	enthalpy above the lowest of these (eV)
CO[C@@H]1CCS[C@@H](C(=O)O)[C@H]1NOC(F)(F)F	0.000
CO[C@@H]1CCS[C@H](C(=O)O)[C@@H]1NOC(F)(F)F	0.081
CO[C@@H]1CCS[C@@H](C(=O)O)[C@@H]1NOC(F)(F)F	0.084
CO[C@@H]1CCS[C@H](C(=O)O)[C@H]1NOC(F)(F)F	0.075

C11H17NO3S (±0.011 eV):

isomer	enthalpy above the lowest of these (eV)
C[C@@]1(C(=O)N2CC[C@H]2C(=O)O)CCCCS1	0.000
C[C@@]1(C(=O)N2CC[C@@H]2C(=O)O)CCCCS1	0.013

C9H9N3O (±0.01 eV):

isomer	enthalpy above the lowest of these (eV)
NC(=O)/N=C\C=C/c1ccncc1	0.281
NC(=O)/N=C/C=C\c1ccncc1	0.136
NC(=O)/N=C/C=C/c1ccncc1	0.000
NC(=O)/N=C\C=C\c1ccncc1	0.135

C17H25FN4O2 (±0.04 eV):

isomer	enthalpy above the lowest of these (eV)
CC(=O)[C@@]1(NC[C@]2(C)[C@@H](C)C[C@H]2OCF)CCCc2nnncc21	2.140
F[C@@]12NCNC[C@@H]1CC[C@@H]1CN(COc3ccccc3)CO[C@H]1N2	0.417
CO[C@@H]1CN(C(=O)Nc2ccccc2)[C@@H]2CCCC[C@]2(F)[C@H]1NN	0.000

C8H11ClS (±0.009 eV):

isomer	enthalpy above the lowest of these (eV)
C=C[C@@H](S/C=C\Cl)C(=C)C	0.000
C=C[C@@H](S/C=C/Cl)C(=C)C	0.061